Conformers of C=C(C)[C@H]1O[C@H]1CCl, computed (isolated molecules, atoms numbered as in the SMILES, hydrogens last, ±0.1 kcal/mol)

| conformer | shape | relative energy (kcal/mol) |
| --- | --- | --- |
| 1 | C1-C2-C4-O5 9°; O5-C6-C7-Cl8 162° | 0.00 |
| 2 | C1-C2-C4-O5 9°; O5-C6-C7-Cl8 -78° | 1.33 |
| 3 | C1-C2-C4-O5 -128°; O5-C6-C7-Cl8 169° | 1.92 |
| 4 | C1-C2-C4-O5 -130°; O5-C6-C7-Cl8 -83° | 3.02 |